Bonds broken and formed, computed (isolated molecules, 298.15 K, bond dissociation enthalpies in kJ/mol, machine-learned potential, ±2 kJ/mol):

CC(CF)CC(=O)O + ClCl → CCl + O=C(O)CC(Cl)CF; broken C-C in CC(CF)CC(=O)O 377.4, Cl-Cl in ClCl 242.0; formed C-Cl in CCl 349.7, C-Cl in O=C(O)CC(Cl)CF 351.6; ΔH 619.4 - 701.3 = -81.9 kJ/mol

CC(CF)CC(C)(C)C + N → CC(C)(C)CC(N)CF + C; broken C-C in CC(CF)CC(C)(C)C 363.9, N-H in N 448.6; formed C-N in CC(C)(C)CC(N)CF 356.4, C-H in C 438.0; ΔH 812.5 - 794.4 = 18.1 kJ/mol